# Calculated isomers of C7H11N (isolated molecules, 298.15 K, ±0.8 kJ/mol)

| isomer | relative enthalpy (kJ/mol) |
| --- | --- |
| N/C=C/C=C/C1CC1 | 0 |
| N/C=C\C=C/C1CC1 | 1 |
| N/C=C\C=C\C1CC1 | 1 |
| N/C=C/C=C\C1CC1 | 4 |